Bonds broken and formed, calculated (gas phase, 298.15 K, bond dissociation enthalpies in kJ/mol, ±2 kJ/mol)

C#Cc1ccc(C=C)s1 + [H][H] → C#C + C=Cc1cccs1: ΔH -9.6 kJ/mol
  broken: C-C in C#Cc1ccc(C=C)s1 604.0, H-H in [H][H] 435.4
  formed: C-H in C#C 557.2, C-H in C=Cc1cccs1 491.8

C#Cc1ccc(CC)s1 + F → CCc1ccc(F)s1 + C#C: ΔH 98.7 kJ/mol
  broken: C-C in C#Cc1ccc(CC)s1 604.3, F-H in F 570.3
  formed: C-F in CCc1ccc(F)s1 518.7, C-H in C#C 557.2

C#Cc1ccc(N)s1 + BrBr → C#CBr + Nc1ccc(Br)s1: ΔH 50.5 kJ/mol
  broken: C-C in C#Cc1ccc(N)s1 606.6, Br-Br in BrBr 192.5
  formed: C-Br in C#CBr 398.6, C-Br in Nc1ccc(Br)s1 350.0

C=Cc1ccc(C=C)s1 + S → C=CS + C=Cc1cccs1: ΔH 39.4 kJ/mol
  broken: C-C in C=Cc1ccc(C=C)s1 511.4, S-H in S 380.5
  formed: C-S in C=CS 360.7, C-H in C=Cc1cccs1 491.8

CC(=O)Oc1cccs1 + ClCl → Cl + CC(=O)Oc1ccc(Cl)s1: ΔH -104.8 kJ/mol
  broken: H-C in CC(=O)Oc1cccs1 491.6, Cl-Cl in ClCl 242.0
  formed: H-Cl in Cl 431.1, C-Cl in CC(=O)Oc1ccc(Cl)s1 407.3

CC(=O)c1ccc(S)s1 + Cl → CC(=O)Cl + Sc1cccs1: ΔH 20.4 kJ/mol
  broken: C-C in CC(=O)c1ccc(S)s1 430.8, Cl-H in Cl 431.1
  formed: C-Cl in CC(=O)Cl 352.4, C-H in Sc1cccs1 489.1